Computed conformers (isolated molecules, atoms numbered as in the SMILES, hydrogens last, ±0.004 eV):

O=[N+]([O-])c1ccc(C[P@@H]O)cc1

| conformer | shape | relative energy (eV) |
| --- | --- | --- |
| 1 | O1-N2-C4-C5 180°; C6-C7-C8-P9 -88°; C7-C8-P9-O10 -48°; C8-P9-O10-H18 49° | 0.000 |
| 2 | O1-N2-C4-C5 -180°; C6-C7-C8-P9 89°; C7-C8-P9-O10 76°; C8-P9-O10-H18 -129° | 0.035 |
| 3 | O1-N2-C4-C5 -2°; C6-C7-C8-P9 86°; C7-C8-P9-O10 -51°; C8-P9-O10-H18 -136° | 0.039 |
| 4 | O1-N2-C4-C5 179°; C6-C7-C8-P9 -85°; C7-C8-P9-O10 -161°; C8-P9-O10-H18 -133° | 0.045 |

Fc1cnc(Cl)c2noc(/C=C/C(F)F)c12

| conformer | shape | relative energy (eV) |
| --- | --- | --- |
| 1 | O9-C10-C11-C12 0°; C11-C12-C13-F14 122° | 0.000 |
| 2 | O9-C10-C11-C12 180°; C11-C12-C13-F14 121° | 0.026 |

N#CC/N=C\CCl

| conformer | shape | relative energy (eV) |
| --- | --- | --- |
| 1 | C2-C3-N4-C5 59°; N4-C5-C6-Cl7 150° | 0.000 |
| 2 | C2-C3-N4-C5 75°; N4-C5-C6-Cl7 97° | 0.021 |
| 3 | C2-C3-N4-C5 -171°; N4-C5-C6-Cl7 84° | 0.069 |

Sc1cnc(Cl)cn1

| conformer | shape | relative energy (eV) |
| --- | --- | --- |
| 1 | H9-S1-C2-C3 -179° | 0.000 |
| 2 | H9-S1-C2-C3 1° | 0.027 |

CC(=O)c1cnccc1C(C)(C)C

| conformer | shape | relative energy (eV) |
| --- | --- | --- |
| 1 | C1-C2-C4-C5 -64°; C8-C9-C10-C11 15° | 0.000 |
| 2 | C1-C2-C4-C5 105°; C8-C9-C10-C11 141° | 0.132 |

N[C@@H]1N[C@H]1/N=N/[C@H]1OCCC[C@@H]1C(=O)O

| conformer | shape | relative energy (eV) |
| --- | --- | --- |
| 1 | H16-N1-C2-N3 -83°; N3-C4-N5-N6 -145°; N5-N6-C7-O8 -1°; C11-C12-C13-O14 -61°; C12-C13-O15-H29 180°; N6 on C7 equatorial; C13 on C12 equatorial | 0.000 |
| 2 | H16-N1-C2-N3 -91°; N3-C4-N5-N6 -147°; N5-N6-C7-O8 139°; C11-C12-C13-O14 120°; C12-C13-O15-H29 -176°; N6 on C7 equatorial; C13 on C12 equatorial | 0.066 |
| 3 | H16-N1-C2-N3 -92°; N3-C4-N5-N6 2°; N5-N6-C7-O8 134°; C11-C12-C13-O14 129°; C12-C13-O15-H29 -178° | 0.091 |
| 4 | H16-N1-C2-N3 -84°; N3-C4-N5-N6 -135°; N5-N6-C7-O8 155°; C11-C12-C13-O14 122°; C12-C13-O15-H29 -180° | 0.104 |
| 5 | H16-N1-C2-N3 -93°; N3-C4-N5-N6 -150°; N5-N6-C7-O8 -173°; C11-C12-C13-O14 -87°; C12-C13-O15-H29 -178° | 0.174 |